Distorted molecules, calculated positions (Å) and forces (kcal/mol/Å, ±0.2). Atoms in the order of the SMILES, hydrogens last

N#Cc1ccc(CSSC[N+](=O)[O-])cc1

Energy above the relaxed shape: 143.9 kcal/mol

atom  x (Å)   y (Å)   z (Å)   Fx (kcal/mol/Å)  Fy (kcal/mol/Å)  Fz (kcal/mol/Å)
N1    3.565   3.713   -1.262  -132.7           -103.2           52.2
C2    2.631   2.990   -0.840  151.3            121.0            -29.1
C3    1.631   2.245   -0.121  22.9             -0.9             -173.2
C4    0.837   1.603   -1.210  -59.6            -32.4            138.7
C5    -0.277  0.836   -0.557  71.1             68.9             -88.4
C6    -0.637  0.824   0.731   164.2            49.6             3.7
C7    -1.567  -0.084  1.151   50.8             21.5             281.5
S8    -1.041  -1.703  2.050   19.1             5.5              -50.3
S9    0.312   -2.563  0.614   57.5             58.0             96.5
C10   -0.483  -3.235  -0.645  -126.4           -93.8            -8.5
N11   -1.003  -2.314  -1.638  -112.4           24.6             86.6
O12   -0.452  -2.105  -2.635  47.5             16.6             -80.6
O13   -2.103  -1.769  -1.250  45.1             -15.2            -26.7
C14   0.473   1.340   1.517   -45.6            14.0             157.4
C15   1.610   2.120   1.235   -162.6           -117.6           -115.5
H16   0.863   1.636   -2.305  14.8             8.4              18.8
H17   -0.905  0.389   -1.199  -49.9            -39.9            -56.8
H18   -2.264  -0.368  0.632   -162.3           -58.8            -140.5
H19   -2.116  0.367   2.226   27.5             -24.6            -64.5
H20   0.067   -3.997  -1.161  15.7             -5.3             -3.3
H21   -1.502  -3.786  -0.178  58.8             30.1             -35.3
H22   0.241   1.275   2.716   14.2             -2.7             -64.3
H23   2.201   2.695   1.706   91.3             76.3             101.3

CC(=O)/C=C\C=C/C#N

Energy above the relaxed shape: 25.0 kcal/mol

atom  x (Å)   y (Å)   z (Å)   Fx (kcal/mol/Å)  Fy (kcal/mol/Å)  Fz (kcal/mol/Å)
C1    -0.148  3.040   0.660   -17.6            -50.2            15.2
C2    -0.153  1.680   -0.076  -31.8            21.5             43.7
O3    -0.582  1.622   -1.196  3.4              -8.3             -27.1
C4    0.176   0.492   0.778   17.2             122.2            59.1
C5    0.209   -0.713  0.386   0.4              -159.5           -22.7
C6    -0.178  -1.225  -0.924  34.8             -104.1           3.2
C7    -0.051  -2.640  -1.262  13.4             118.3            124.9
C8    0.359   -3.593  -0.241  -26.3            49.8             -66.9
N9    0.670   -4.362  0.539   16.6             -37.4            41.0
H10   -0.398  3.784   -0.020  -9.2             30.0             -26.7
H11   0.833   3.154   1.006   34.0             13.1             17.8
H12   -0.843  3.078   1.532   11.7             -7.6             -15.2
H13   0.455   0.766   1.839   -6.5             -10.3            -30.5
H14   0.502   -1.599  1.050   -8.3             39.2             -10.4
H15   -0.391  -0.543  -1.682  -14.2            18.0             -26.2
H16   -0.284  -2.883  -2.198  -17.6            -34.7            -79.1

N#CCOC(=O)/C=C/[SiH3]

Energy above the relaxed shape: 45.8 kcal/mol

atom  x (Å)   y (Å)   z (Å)   Fx (kcal/mol/Å)  Fy (kcal/mol/Å)  Fz (kcal/mol/Å)
N1    1.148   -2.867  -3.924  -0.4             0.2              -0.6
C2    0.604   -1.997  -3.395  2.2              -1.4             3.7
C3    -0.103  -0.884  -2.762  -7.2             9.9              -0.5
O4    0.282   -0.859  -1.390  65.5             -91.8            -25.6
C5    -0.155  -0.016  -0.592  -207.8           206.3            -149.2
O6    -1.076  0.920   -1.193  98.6             -98.0            70.6
C7    0.124   0.117   0.724   48.3             -31.6            79.6
C8    -0.349  1.022   1.590   -5.5             6.2              -2.7
Si9   0.135   1.064   3.386   1.0              -1.2             1.6
H10   0.163   0.053   -3.249  -1.1             0.5              3.7
H11   -1.178  -1.023  -2.854  0.4              2.0              3.1
H12   0.824   -0.658  1.003   5.8              -0.4             18.7
H13   -1.048  1.750   1.186   0.4              -1.0             -1.1
H14   -1.066  0.900   4.226   -0.1             0.1              -0.6
H15   0.764   2.359   3.704   -0.2             0.0              -0.6
H16   1.083   -0.036  3.642   0.1              0.0              -0.1

COc1cccc(C[C@@H]2CO2)c1

Energy above the relaxed shape: 9.8 kcal/mol

atom  x (Å)   y (Å)   z (Å)   Fx (kcal/mol/Å)  Fy (kcal/mol/Å)  Fz (kcal/mol/Å)
C1    -2.892  -1.510  -0.527  -9.5             -28.9            15.0
O2    -1.805  -2.366  -0.611  49.6             -15.5            -2.9
C3    -0.560  -1.863  -0.248  -40.1            -2.3             -15.7
C4    0.529   -2.698  -0.364  -34.4            -56.3            -24.2
C5    1.769   -2.257  -0.074  54.0             3.2              12.5
C6    1.981   -0.964  0.344   -25.7            60.6             28.7
C7    0.845   -0.074  0.511   44.4             -30.4            -22.6
C8    1.047   1.374   0.902   31.1             -23.8            0.9
C9    0.731   2.296   -0.214  -15.4            27.9             1.5
C10   0.138   3.641   0.049   13.3             -26.2            -13.8
O11   -0.661  2.548   -0.391  -8.5             -1.5             -10.3
C12   -0.408  -0.555  0.142   3.0              26.8             16.4
H13   -3.720  -2.116  -0.840  -12.5            -3.1             -2.1
H14   -2.822  -0.680  -1.159  5.9              33.0             -21.2
H15   -3.022  -1.233  0.495   -8.6             13.3             16.8
H16   0.352   -3.732  -0.747  4.1              22.9             11.2
H17   2.655   -2.897  -0.106  -11.8            -1.0             -5.7
H18   2.960   -0.555  0.662   -13.2            -13.7            -9.8
H19   2.119   1.507   1.189   -19.0            -0.7             -0.9
H20   0.414   1.563   1.747   -5.5             11.2             10.9
H21   1.263   2.167   -1.147  2.6              -2.4             -0.6
H22   -0.050  3.893   1.062   -0.2             10.5             16.2
H23   0.293   4.432   -0.670  -1.9             1.7              0.5
H24   -1.231  0.147   0.197   -1.6             -5.2             -0.9

C[S@@](=O)C/N=C/c1cccs1

Energy above the relaxed shape: 6.4 kcal/mol

atom  x (Å)   y (Å)   z (Å)   Fx (kcal/mol/Å)  Fy (kcal/mol/Å)  Fz (kcal/mol/Å)
C1    2.696   1.631   0.570   -50.1            11.4             -4.9
S2    1.859   1.239   2.143   22.2             -6.0             -22.4
O3    0.519   1.820   2.046   -20.9            10.5             3.1
C4    1.653   -0.525  1.770   -9.9             -17.7            -9.8
N5    0.937   -0.749  0.528   -32.3            9.1              4.8
C6    -0.371  -0.614  0.581   68.5             2.4              7.5
C7    -1.150  -0.658  -0.606  3.5              -3.3             -17.6
C8    -2.501  -0.499  -0.651  5.9              -16.3            -54.5
C9    -3.012  -0.668  -1.988  -11.1            11.4             11.6
C10   -2.019  -0.901  -2.893  0.3              3.0              2.3
S11   -0.452  -0.936  -2.200  -12.5            1.0              23.1
H12   2.039   1.387   -0.293  7.6              -1.9             17.6
H13   3.599   1.110   0.517   34.6             -15.7            -1.9
H14   2.813   2.698   0.585   8.4              10.7             1.2
H15   1.085   -0.884  2.629   2.9              -3.9             4.3
H16   2.641   -1.000  1.706   -5.8             4.5              5.3
H17   -0.865  -0.411  1.519   -7.6             0.5              5.9
H18   -3.119  -0.341  0.170   -17.3            7.1              30.8
H19   -4.076  -0.534  -2.231  16.0             -5.4             0.2
H20   -2.112  -1.018  -3.952  -2.4             -1.3             -6.5

CC(=O)CCO/C=C/CN

Energy above the relaxed shape: 258.6 kcal/mol

atom  x (Å)   y (Å)   z (Å)   Fx (kcal/mol/Å)  Fy (kcal/mol/Å)  Fz (kcal/mol/Å)
C1    -1.773  -4.031  -1.039  59.2             228.0            -189.4
C2    -0.805  -2.872  -0.640  100.2            -5.6             -160.7
O3    0.318   -2.610  -1.265  -71.4            -60.7            49.9
C4    -1.318  -1.705  -0.098  -118.7           169.4            86.8
C5    -0.480  -0.400  0.131   201.3            -117.5           -106.3
O6    -0.929  0.593   0.802   -33.1            39.5             35.8
C7    0.028   1.664   1.030   -459.9           -90.2            83.7
C8    1.125   1.705   0.769   398.2            125.8            -39.0
C9    1.878   3.046   1.115   -7.8             -19.3            37.6
N10   2.141   3.788   -0.086  537.3            -153.0           292.1
H11   -2.627  -3.489  -1.757  46.4             -21.5            48.6
H12   -2.185  -4.305  -0.305  -137.6           -104.9           233.1
H13   -1.437  -4.674  -1.691  57.3             -84.6            -60.9
H14   -1.626  -1.869  1.013   -14.6            1.4              -41.6
H15   -2.341  -1.026  -0.818  53.4             -67.3            48.8
H16   0.615   -0.893  0.571   -58.4            24.7             -3.1
H17   0.194   0.006   -0.865  -57.8            -25.9            36.7
H18   -0.729  2.151   1.495   -14.1            80.3             40.4
H19   1.682   1.029   0.327   55.8             -74.1            -48.7
H20   1.176   3.699   1.710   16.3             -20.8            -4.1
H21   2.820   2.773   1.841   -47.5            24.1             -51.0
H22   1.533   3.968   -0.536  -407.2           110.9            -314.3
H23   3.126   3.376   -0.559  -97.7            41.3             25.5

CC(=O)CNC(=O)C[SiH3]

Energy above the relaxed shape: 10.8 kcal/mol

atom  x (Å)   y (Å)   z (Å)   Fx (kcal/mol/Å)  Fy (kcal/mol/Å)  Fz (kcal/mol/Å)
C1    2.027   0.938   3.069   -21.9            1.6              -3.1
C2    1.669   0.855   1.636   13.1             -3.0             -83.8
O3    2.275   1.442   0.712   -22.9            -17.7            52.5
C4    0.546   -0.115  1.202   -15.5            2.4              57.1
N5    0.361   -0.119  -0.210  -68.9            -62.1            41.0
C6    -0.631  -0.918  -0.766  15.4             -10.8            56.7
O7    -1.317  -1.668  -0.049  17.8             26.1             -24.4
C8    -0.768  -0.820  -2.218  21.0             -7.0             -30.1
Si9   -2.425  -0.172  -2.671  -20.5            26.0             -15.2
H10   1.113   1.097   3.650   6.5              3.8              1.4
H11   2.439   0.003   3.388   6.0              -14.3            3.3
H12   2.751   1.706   3.188   9.8              15.7             7.7
H13   -0.403  0.224   1.769   27.4             -12.7            -21.5
H14   0.772   -1.139  1.649   -5.6             24.6             -16.5
H15   0.947   0.422   -0.716  46.9             44.8             -44.7
H16   -0.664  -1.824  -2.655  -1.1             4.7              4.1
H17   0.028   -0.195  -2.668  -10.5            -5.6             5.4
H18   -2.663  1.115   -1.964  2.5              -3.8             -0.5
H19   -2.496  0.144   -4.137  3.1              -4.8             8.6
H20   -3.524  -1.064  -2.336  -2.7             -7.8             2.0

N#Cc1ccc(COCc2ccc(F)cc2)cc1

Energy above the relaxed shape: 25.3 kcal/mol

atom  x (Å)   y (Å)   z (Å)   Fx (kcal/mol/Å)  Fy (kcal/mol/Å)  Fz (kcal/mol/Å)
N1    0.453   -4.369  4.453   0.0              -4.0             -3.8
C2    0.618   -3.675  3.540   6.4              49.2             -17.7
C3    0.839   -2.650  2.433   -24.7            -332.9           -37.1
C4    0.929   -3.363  1.129   3.6              59.3             15.8
C5    1.137   -2.528  0.043   -3.0             -24.8            5.8
C6    1.241   -1.146  0.218   -0.2             18.7             14.0
C7    1.480   -0.254  -0.974  0.7              -0.6             0.7
O8    0.605   -0.529  -2.052  0.1              0.0              0.2
C9    -0.762  -0.280  -1.747  -0.1             0.3              -0.1
C10   -1.026  1.156   -1.379  0.0              0.2              -0.3
C11   -0.714  2.177   -2.278  0.0              0.0              0.4
C12   -0.930  3.507   -1.949  -0.1             -0.6             0.1
C13   -1.469  3.799   -0.706  0.3              0.9              0.0
F14   -1.681  5.085   -0.382  -0.1             -0.3             0.0
C15   -1.790  2.818   0.211   -0.2             -0.2             -0.2
C16   -1.560  1.489   -0.138  0.2              -0.1             0.0
C17   1.126   -0.612  1.498   4.7              15.7             -30.2
C18   0.924   -1.437  2.597   13.2             212.3            45.2
H19   0.850   -4.432  0.997   -1.0             1.5              9.6
H20   1.210   -2.941  -0.954  0.3              0.4              -1.3
H21   1.404   0.793   -0.669  0.2              0.1              0.0
H22   2.481   -0.423  -1.371  -0.5             0.0              0.0
H23   -1.300  -0.552  -2.653  -0.1             0.0              0.0
H24   -1.099  -0.934  -0.938  0.0              -0.2             0.3
H25   -0.287  1.924   -3.239  0.0              -0.1             -0.2
H26   -0.695  4.309   -2.632  0.0              0.3              -0.1
H27   -2.205  3.092   1.169   -0.1             0.2              0.2
H28   -1.795  0.705   0.569   -0.1             -0.1             0.1
H29   1.190   0.460   1.635   0.0              0.0              -0.9
H30   0.837   -1.023  3.590   0.6              5.0              -0.2